Computed bonds broken and formed (isolated molecules, 298.15 K, bond dissociation enthalpies in kJ/mol, from a machine-learned potential, ±2 kJ/mol):

C=CC1CCC(CC)CC1 + ClCl → C=CC1CCC(Cl)(CC)CC1 + Cl; broken C-H in C=CC1CCC(CC)CC1 407.5, Cl-Cl in ClCl 242.0; formed C-Cl in C=CC1CCC(Cl)(CC)CC1 356.4, H-Cl in Cl 431.1; ΔH 649.5 - 787.5 = -138.0 kJ/mol